**Conformers (computed, isolated molecules, atoms numbered as in the SMILES, hydrogens last, machine-learned potential, ±0.4 kJ/mol)**

CC[C@H]1C[C@@H](N)C(=O)O1

{"conformer": "1", "shape": "C1-C2-C3-C4 -180°; C4-C5-N6-H19 60°", "delta_e_kj_per_mol": 0.0}
{"conformer": "2", "shape": "C1-C2-C3-C4 64°; C4-C5-N6-H19 59°", "delta_e_kj_per_mol": 0.9}
{"conformer": "3", "shape": "C1-C2-C3-C4 -179°; C4-C5-N6-H19 -91°", "delta_e_kj_per_mol": 0.9}
{"conformer": "4", "shape": "C1-C2-C3-C4 -60°; C4-C5-N6-H19 176°", "delta_e_kj_per_mol": 3.1}
{"conformer": "5", "shape": "C1-C2-C3-C4 -60°; C4-C5-N6-H19 150°", "delta_e_kj_per_mol": 3.9}

CP(C)c1cc(COc2nnco2)ncn1

{"conformer": "1", "shape": "C1-P2-C4-C5 -136°; C5-C6-C7-O8 1°; C6-C7-O8-C9 177°; C7-O8-C9-N10 1°", "delta_e_kj_per_mol": 0.0}
{"conformer": "2", "shape": "C1-P2-C4-C5 -157°; C5-C6-C7-O8 96°; C6-C7-O8-C9 -80°; C7-O8-C9-N10 -4°", "delta_e_kj_per_mol": 0.4}
{"conformer": "3", "shape": "C1-P2-C4-C5 29°; C5-C6-C7-O8 90°; C6-C7-O8-C9 -84°; C7-O8-C9-N10 -4°", "delta_e_kj_per_mol": 0.9}
{"conformer": "4", "shape": "C1-P2-C4-C5 -160°; C5-C6-C7-O8 -4°; C6-C7-O8-C9 -82°; C7-O8-C9-N10 -2°", "delta_e_kj_per_mol": 2.4}
{"conformer": "5", "shape": "C1-P2-C4-C5 165°; C5-C6-C7-O8 -6°; C6-C7-O8-C9 -80°; C7-O8-C9-N10 -2°", "delta_e_kj_per_mol": 4.2}

Cc1csc(S)n1

{"conformer": "1", "shape": "S4-C5-S6-H12 -180°", "delta_e_kj_per_mol": 0.0}
{"conformer": "2", "shape": "S4-C5-S6-H12 0°", "delta_e_kj_per_mol": 1.4}

COC(=O)C[Si@](C)(C[N+](=O)[O-])[C@]1(N)CC[C@@H](Br)CN1

{"conformer": "1", "shape": "C1-O2-C3-O4 -1°; O2-C3-C5-Si6 102°; C3-C5-Si6-C7 174°; C5-Si6-C8-N9 -177°; Si6-C8-N9-O10 -95°; Si6 on C12 equatorial; N13 on C12 axial; Br17 on C16 equatorial; hydrogen bond N19-H···O11 2.22 Å", "delta_e_kj_per_mol": 0.0}
{"conformer": "2", "shape": "C1-O2-C3-O4 0°; O2-C3-C5-Si6 96°; C3-C5-Si6-C7 -55°; C5-Si6-C8-N9 73°; Si6-C8-N9-O10 -81°; Si6 on C12 equatorial; N13 on C12 axial; Br17 on C16 equatorial; hydrogen bond N13-H···O4 2.15 Å", "delta_e_kj_per_mol": 1.9}
{"conformer": "3", "shape": "C1-O2-C3-O4 1°; O2-C3-C5-Si6 113°; C3-C5-Si6-C7 168°; C5-Si6-C8-N9 -180°; Si6-C8-N9-O10 98°; Si6 on C12 equatorial; N13 on C12 axial; Br17 on C16 equatorial; hydrogen bond N13-H···O10 2.29 Å", "delta_e_kj_per_mol": 3.4}
{"conformer": "4", "shape": "C1-O2-C3-O4 3°; O2-C3-C5-Si6 145°; C3-C5-Si6-C7 83°; C5-Si6-C8-N9 -59°; Si6-C8-N9-O10 48°; Si6 on C12 equatorial; N13 on C12 axial; Br17 on C16 equatorial", "delta_e_kj_per_mol": 4.0}
{"conformer": "5", "shape": "C1-O2-C3-O4 -3°; O2-C3-C5-Si6 -86°; C3-C5-Si6-C7 79°; C5-Si6-C8-N9 110°; Si6-C8-N9-O10 -79°; Si6 on C12 equatorial; N13 on C12 axial; Br17 on C16 equatorial", "delta_e_kj_per_mol": 9.1}

COC(=O)C[Si@](C)(C[N+](=O)[O-])[C@@]1(N)CC[C@H](Br)CN1

{"conformer": "1", "shape": "C1-O2-C3-O4 -5°; O2-C3-C5-Si6 -82°; C3-C5-Si6-C7 -166°; C5-Si6-C8-N9 -175°; Si6-C8-N9-O10 -85°; Si6 on C12 equatorial; N13 on C12 axial; Br17 on C16 equatorial; hydrogen bond N13-H···O11 2.29 Å; hydrogen bond N19-H···O4 2.16 Å", "delta_e_kj_per_mol": 0.0}
{"conformer": "2", "shape": "C1-O2-C3-O4 1°; O2-C3-C5-Si6 98°; C3-C5-Si6-C7 162°; C5-Si6-C8-N9 143°; Si6-C8-N9-O10 -91°; Si6 on C12 equatorial; N13 on C12 axial; Br17 on C16 equatorial", "delta_e_kj_per_mol": 10.6}
{"conformer": "3", "shape": "C1-O2-C3-O4 0°; O2-C3-C5-Si6 -106°; C3-C5-Si6-C7 -77°; C5-Si6-C8-N9 -64°; Si6-C8-N9-O10 74°; Si6 on C12 equatorial; N13 on C12 axial; Br17 on C16 equatorial", "delta_e_kj_per_mol": 10.8}
{"conformer": "4", "shape": "C1-O2-C3-O4 -4°; O2-C3-C5-Si6 -143°; C3-C5-Si6-C7 167°; C5-Si6-C8-N9 52°; Si6-C8-N9-O10 -86°; Si6 on C12 equatorial; N13 on C12 axial; Br17 on C16 equatorial; hydrogen bond N13-H···O4 2.18 Å", "delta_e_kj_per_mol": 10.9}
{"conformer": "5", "shape": "C1-O2-C3-O4 -1°; O2-C3-C5-Si6 -146°; C3-C5-Si6-C7 -61°; C5-Si6-C8-N9 179°; Si6-C8-N9-O10 -95°; hydrogen bond N13-H···O11 2.27 Å", "delta_e_kj_per_mol": 26.7}

CC(=O)CCc1cc(CSc2nnno2)c(CN)c(O)c1/C=N/O

{"conformer": "1", "shape": "C1-C2-C4-C5 178°; C2-C4-C5-C6 180°; C4-C5-C6-C7 100°; C7-C8-C9-S10 -95°; C8-C9-S10-C11 -180°; hydrogen bond O20-H···N23 1.75 Å", "delta_e_kj_per_mol": 0.0}
{"conformer": "2", "shape": "C1-C2-C4-C5 -172°; C2-C4-C5-C6 -178°; C4-C5-C6-C7 -99°; C7-C8-C9-S10 -97°; C8-C9-S10-C11 -179°; hydrogen bond O20-H···N23 1.75 Å", "delta_e_kj_per_mol": 0.5}
{"conformer": "3", "shape": "C1-C2-C4-C5 -175°; C2-C4-C5-C6 178°; C4-C5-C6-C7 96°; C7-C8-C9-S10 -100°; C8-C9-S10-C11 -175°; hydrogen bond O20-H···N18 1.79 Å", "delta_e_kj_per_mol": 1.6}
{"conformer": "4", "shape": "C1-C2-C4-C5 -159°; C2-C4-C5-C6 72°; C4-C5-C6-C7 -100°; C7-C8-C9-S10 -69°; C8-C9-S10-C11 -177°; hydrogen bond O20-H···N23 1.75 Å", "delta_e_kj_per_mol": 3.1}
{"conformer": "5", "shape": "C1-C2-C4-C5 -102°; C2-C4-C5-C6 -176°; C4-C5-C6-C7 -99°; C7-C8-C9-S10 -47°; C8-C9-S10-C11 -70°; hydrogen bond O20-H···N23 1.74 Å", "delta_e_kj_per_mol": 5.7}